Tautomers (calculated, gas phase, 298.15 K, machine-learned potential, ±0.4 kcal/mol):

{"tautomer_a": "CC(=O)OC(C)(C)CF", "tautomer_b": "C=C(O)OC(C)(C)CF", "delta_h_a_to_b_kcal_per_mol": 26.5, "delta_g_a_to_b_kcal_per_mol": 27.6}
{"tautomer_a": "CC(=O)OC(C)(C)CN", "tautomer_b": "C=C(O)OC(C)(C)CN", "delta_h_a_to_b_kcal_per_mol": 24.0, "delta_g_a_to_b_kcal_per_mol": 25.6}
{"tautomer_a": "CC(=O)OC(C)(C)CS", "tautomer_b": "C=C(O)OC(C)(C)CS", "delta_h_a_to_b_kcal_per_mol": 27.1, "delta_g_a_to_b_kcal_per_mol": 28.1}